**Enthalpies of homolysis (calculated, gas phase, 298.15 K, ±2 kJ/mol)**

**CC(S)Br**

bond: radicals formed, enthalpy of homolysis (kJ/mol)
C-H: [CH2]C(S)Br + [H], 419.5
C-H: C[C](S)Br + [H], 387.9
S-H: CC([S])Br + [H], 366.2
C-C: [CH3] + S[CH]Br, 354.4
C-S: C[CH]Br + [SH], 299.7
C-Br: C[CH]S + [Br], 264.9

**CC(=CCCl)c1ccc([N+](=O)[O-])cc1**

C-H: CC(=CCCl)c1c[c]c([N+](=O)[O-])cc1 + [H], 483.0
C-C: C[C]=CCCl + O=[N+]([O-])c1cc[c]cc1, 474.9
C-H: CC(=CCCl)c1[c]cc([N+](=O)[O-])cc1 + [H], 473.0
C-H: CC(=[C]CCl)c1ccc([N+](=O)[O-])cc1 + [H], 460.3
C-C: [CH]=C(C)c1ccc([N+](=O)[O-])cc1 + [CH2]Cl, 414.8
C-C: [CH3] + O=[N+]([O-])c1ccc([C]=CCCl)cc1, 389.7
C-H: [CH2]C(=CCCl)c1ccc([N+](=O)[O-])cc1 + [H], 366.8
C-H: CC(=C[CH]Cl)c1ccc([N+](=O)[O-])cc1 + [H], 339.3
C-N: CC(=CCCl)c1cc[c]cc1 + O=[N+][O-], 308.1
C-Cl: [CH2]C=C(C)c1ccc([N+](=O)[O-])cc1 + [Cl], 272.8

**N=C(N)Cc1ccc(F)cc1**

C-F: N=C(N)Cc1cc[c]cc1 + [F], 529.2
C-H: N=C(N)Cc1c[c]c(F)cc1 + [H], 482.1
C-H: N=C(N)Cc1[c]cc(F)cc1 + [H], 473.1
N-H: [NH]C(=N)Cc1ccc(F)cc1 + [H], 422.1
C-N: N=[C]Cc1ccc(F)cc1 + [NH2], 409.5
C-C: [CH2]C(=N)N + Fc1cc[c]cc1, 406.6
N-H: [N]=C(N)Cc1ccc(F)cc1 + [H], 400.5
C-H: N=C(N)[CH]c1ccc(F)cc1 + [H], 360.6
C-C: N=[C]N + [CH2]c1ccc(F)cc1, 326.8

**COC(=O)CC=CC(F)(F)F**

C-F: COC(=O)CC=C[C](F)F + [F], 487.4
C-H: COC(=O)CC=[C]C(F)(F)F + [H], 476.0
C-H: COC(=O)C[C]=CC(F)(F)F + [H], 460.6
C-C: [CH]=CCC(=O)OC + F[C](F)F, 458.7
C-O: C[O] + O=[C]CC=CC(F)(F)F, 421.9
C-H: [CH2]OC(=O)CC=CC(F)(F)F + [H], 417.6
C-C: [CH2]C(=O)OC + [CH]=CC(F)(F)F, 412.3
C-O: [CH3] + [O]C(=O)CC=CC(F)(F)F, 372.6
C-H: COC(=O)[CH]C=CC(F)(F)F + [H], 347.0
C-C: CO[C]=O + [CH2]C=CC(F)(F)F, 329.1

**CC(=O)ON1CC(N(C)C)CC1=O**

C-H: [CH2]C(=O)ON1CC(N(C)C)CC1=O + [H], 413.2
C-H: CC(=O)ON1CC(N(C)C)[CH]C1=O + [H], 405.4
C-C: [CH3] + CN(C)C1CC(=O)N(O[C]=O)C1, 398.0
C-H: CC(=O)ON1[CH]C(N(C)C)CC1=O + [H], 394.2
C-H: [CH2]N(C)C1CC(=O)N(OC(C)=O)C1 + [H], 392.2
C-H: CC(=O)ON1C[C](N(C)C)CC1=O + [H], 379.4
C-N: C[N]C1CC(=O)N(OC(C)=O)C1 + [CH3], 330.6
C-N: CC(=O)ON1C[CH]CC1=O + C[N]C, 325.2
C-O: C[C]=O + CN(C)C1CC(=O)N([O])C1, 287.5
N-O: CC([O])=O + CN(C)C1C[N]C(=O)C1, 244.6

**CP(C)n1ccc(=O)cc1**

C-H: CP(C)n1c[c]c(=O)cc1 + [H], 482.0
C-H: CP(C)n1[c]cc(=O)cc1 + [H], 460.4
C-H: [CH2]P(C)n1ccc(=O)cc1 + [H], 409.5
C-P: [CH3] + C[P]n1ccc(=O)cc1, 307.2
N-P: C[P]C + O=C1C=C[N]C=C1, 286.0

**Clc1nc(C=Nc2cccc3cncnc23)n[nH]1**

C-H: Clc1nc(C=Nc2[c]ccc3cncnc23)n[nH]1 + [H], 479.6
C-H: Clc1nc(C=Nc2cc[c]c3cncnc23)n[nH]1 + [H], 475.8
C-H: Clc1nc(C=Nc2c[c]cc3cncnc23)n[nH]1 + [H], 473.3
C-C: Clc1n[c]n[nH]1 + [CH]=Nc1cccc2cncnc12, 468.5
C-H: Clc1nc(C=Nc2cccc3cn[c]nc23)n[nH]1 + [H], 455.3
C-H: Clc1nc(C=Nc2cccc3[c]ncnc23)n[nH]1 + [H], 441.4
N-H: ClC1=NC(C=Nc2cccc3cncnc23)=N[N]1 + [H], 420.7
C-H: Clc1nc([C]=Nc2cccc3cncnc23)n[nH]1 + [H], 417.9
C-Cl: [Cl] + [c]1nc(C=Nc2cccc3cncnc23)n[nH]1, 414.7
C-N: [N]=Cc1n[nH]c(Cl)n1 + [c]1cccc2cncnc12, 393.8

**OCCN=CC=Cc1cccs1**

C-C: [CH]=CC=NCCO + [c]1cccs1, 520.9
C-H: OCCN=CC=Cc1cc[c]s1 + [H], 492.2
C-H: OCCN=CC=Cc1c[c]cs1 + [H], 484.3
C-H: OCCN=CC=Cc1[c]ccs1 + [H], 484.2
C-H: OCCN=C[C]=Cc1cccs1 + [H], 470.9
O-H: [O]CCN=CC=Cc1cccs1 + [H], 450.1
C-C: [CH]=NCCO + [CH]=Cc1cccs1, 448.3
C-H: OCCN=CC=[C]c1cccs1 + [H], 435.8
C-H: OCCN=[C]C=Cc1cccs1 + [H], 411.4
C-O: [OH] + [CH2]CN=CC=Cc1cccs1, 403.7
C-H: O[CH]CN=CC=Cc1cccs1 + [H], 397.3
C-N: [CH2]CO + [N]=CC=Cc1cccs1, 331.4
C-H: OC[CH]N=CC=Cc1cccs1 + [H], 321.6
C-C: [CH2]O + [CH2]N=CC=Cc1cccs1, 286.1